Conformers of C1CC[C@@]23CCN[C@H]2CC[C@H]3C1, computed (isolated molecules, atoms numbered as in the SMILES, hydrogens last, ±0.1 kcal/mol):

conformer: shape, relative energy (kcal/mol)
1: differs in other angles, 0.00
2: differs in other angles, 0.14
3: differs in other angles, 1.91